A distorted molecule, computed positions (Å) and forces (eV/Å, ±0.009). Atoms in the order of the SMILES, hydrogens last

C#CCCCC1CC1

Energy above the relaxed shape: 4.908 eV

atom x y z Fx Fy Fz
C1 -1.061 -2.762 0.886 -4.501 -5.188 -2.437
C2 -0.405 -1.832 1.162 4.248 3.022 3.202
C3 0.583 -0.823 1.839 -2.800 -0.760 -5.925
C4 1.491 -0.416 0.564 0.328 -0.288 2.269
C5 0.865 0.029 -0.752 5.208 7.852 4.394
C6 0.132 1.347 -0.590 -4.410 -0.079 -1.876
C7 -0.975 1.833 -1.770 3.487 -14.979 10.544
C8 -1.496 1.234 -0.357 4.420 -1.144 -2.793
H9 -1.782 -3.578 0.503 1.795 1.975 0.955
H10 1.177 -1.240 2.614 -0.062 -0.076 0.820
H11 -0.222 -0.097 1.954 1.038 0.936 1.335
H12 2.136 -1.265 0.397 -0.017 -0.581 -0.282
H13 2.188 0.284 0.985 0.306 0.969 -0.202
H14 1.684 0.071 -1.447 0.756 0.737 -0.324
H15 0.428 -0.695 -1.088 -6.155 -7.588 -3.591
H16 0.588 2.146 -0.053 0.415 0.281 0.229
H17 -0.975 1.038 -2.327 -0.289 -3.257 -4.328
H18 -1.092 2.663 -1.921 -2.189 15.451 -3.276
H19 -1.794 1.915 0.332 -1.229 1.727 1.850
H20 -1.752 0.167 -0.208 -0.350 0.988 -0.564